One bond to hydrogen stretched or pressed, calculated positions (Å) and forces (eV/Å, ±0.009). Atoms in the order of the SMILES, hydrogens last

molecule,bond,relaxed length (Å),length (Å),"force on H, away from its neighbour (eV/Å)",energy above the relaxed shape (eV)
C=CCSCCN,C2–H10,1.084,1.191,-2.739,0.164
CN(/C=C/CF)CC=O,C7–H17,1.094,0.963,6.222,0.357

C=CCSCCN:

18
positions, forces
C 2.588 0.151 0.335 0.082 -0.090 -0.077
C 1.943 -1.015 0.312 0.973 -1.959 -1.231
C 0.622 -1.239 0.965 0.035 -0.097 -0.076
S -0.688 -1.602 -0.241 -0.009 0.000 0.003
C -0.708 -0.057 -1.180 0.013 0.015 0.014
C -1.301 1.116 -0.421 -0.012 -0.003 -0.020
N -2.705 0.863 -0.122 0.022 -0.001 -0.013
H 2.180 1.004 0.862 -0.028 0.005 0.012
H 3.539 0.282 -0.161 -0.002 0.000 0.002
H 2.401 -1.939 -0.284 -1.063 2.127 1.360
H 0.341 -0.385 1.580 0.013 0.023 -0.004
H 0.644 -2.121 1.604 -0.003 -0.008 0.009
H 0.308 0.166 -1.506 -0.010 -0.005 0.003
H -1.318 -0.271 -2.057 -0.002 -0.001 -0.008
H -1.240 1.999 -1.061 -0.002 -0.008 0.008
H -0.689 1.321 0.466 0.002 0.000 0.003
H -3.095 1.619 0.423 -0.011 0.008 0.008
H -2.782 0.020 0.434 0.003 -0.007 0.008

CN(/C=C/CF)CC=O:

19
positions, forces
C -0.173 -0.262 -1.812 -0.018 -0.009 0.035
N 0.606 0.146 -0.663 -0.105 -0.042 -0.151
C -0.070 0.590 0.449 0.071 -0.005 0.026
C -1.388 0.824 0.556 -0.004 0.017 0.015
C -1.951 1.398 1.799 0.022 0.002 0.021
F -2.319 2.739 1.615 -0.009 0.005 -0.006
C 1.859 -0.522 -0.457 -3.043 -2.785 -4.167
C 1.760 -1.979 -0.052 -0.088 -0.115 -0.085
O 0.720 -2.559 0.125 0.037 0.008 0.001
H 0.504 -0.526 -2.622 -0.003 0.006 0.004
H -0.814 -1.120 -1.590 0.012 0.016 -0.003
H -0.794 0.570 -2.140 -0.006 0.002 -0.005
H 0.573 0.794 1.300 -0.020 -0.004 -0.013
H -2.065 0.621 -0.260 -0.010 -0.003 -0.018
H -1.220 1.379 2.607 -0.013 -0.008 -0.010
H -2.854 0.881 2.118 0.000 -0.003 0.000
H 2.363 -0.068 0.227 3.232 2.968 4.412
H 2.466 -0.473 -1.365 -0.050 -0.053 -0.072
H 2.731 -2.495 0.072 -0.006 0.004 0.015